**Conformers of NC(=O)c1cccnc1CO, computed (isolated molecules, atoms numbered as in the SMILES, hydrogens last, from a machine-learned potential, ±0.004 eV)**

| conformer | shape | energy above the lowest (eV) |
| --- | --- | --- |
| 1 | H12-N1-C2-O3 -2°; N1-C2-C4-C5 -148°; N8-C9-C10-O11 101°; C9-C10-O11-H19 -62°; hydrogen bond N1-H···O11 1.95 Å | 0.000 |
| 2 | H12-N1-C2-O3 -163°; N1-C2-C4-C5 36°; N8-C9-C10-O11 104°; C9-C10-O11-H19 71°; hydrogen bond O11-H···O3 1.93 Å | 0.054 |
| 3 | H12-N1-C2-O3 -9°; N1-C2-C4-C5 32°; N8-C9-C10-O11 -12°; C9-C10-O11-H19 13°; hydrogen bond O11-H···N8 1.97 Å | 0.064 |
| 4 | H12-N1-C2-O3 5°; N1-C2-C4-C5 151°; N8-C9-C10-O11 -103°; C9-C10-O11-H19 164°; hydrogen bond N1-H···O11 1.94 Å | 0.085 |
| 5 | H12-N1-C2-O3 -7°; N1-C2-C4-C5 -150°; N8-C9-C10-O11 -16°; C9-C10-O11-H19 17°; hydrogen bond O11-H···N8 1.96 Å | 0.091 |

19
NC(=O)c1cccnc1CO conformer 1, 0.000 eV
N 1.2553 -1.9560 -0.8528
C 1.7055 -0.7764 -0.3705
O 2.8911 -0.5255 -0.2341
C 0.6699 0.2615 -0.0324
C 1.0627 1.5867 -0.2026
C 0.1634 2.6043 0.0639
C -1.1060 2.2582 0.5080
N -1.4910 0.9991 0.7156
C -0.6203 0.0134 0.4567
C -1.1588 -1.3654 0.7349
O -1.5751 -2.0219 -0.4663
H 1.9487 -2.6277 -1.1276
H 0.2814 -2.1180 -1.0590
H 2.0698 1.7861 -0.5387
H 0.4336 3.6416 -0.0659
H -1.8457 3.0197 0.7176
H -1.9933 -1.2653 1.4261
H -0.4004 -2.0087 1.1722
H -2.2907 -1.5057 -0.8452

19
NC(=O)c1cccnc1CO conformer 2, 0.054 eV
N -0.6252 0.2244 2.6275
C -1.0016 0.3322 1.3256
O -2.0791 0.8137 1.0118
C -0.0280 -0.2147 0.3332
C 0.7079 -1.3578 0.6326
C 1.5950 -1.8584 -0.3075
C 1.7235 -1.1760 -1.5084
N 1.0295 -0.0775 -1.8125
C 0.1531 0.3953 -0.9212
C -0.6291 1.6128 -1.3542
O -1.9554 1.2865 -1.7094
H 0.3341 0.0652 2.8693
H -1.2258 0.6524 3.3094
H 0.5664 -1.8635 1.5782
H 2.1697 -2.7526 -0.1181
H 2.4119 -1.5241 -2.2675
H -0.1436 2.0075 -2.2420
H -0.6104 2.3735 -0.5685
H -2.3929 1.0611 -0.8784

19
NC(=O)c1cccnc1CO conformer 3, 0.064 eV
N 1.2316 2.1019 1.5385
C 0.8975 0.7792 1.4573
O 1.0069 0.0232 2.4024
C 0.4342 0.3187 0.1134
C 0.9317 0.8901 -1.0518
C 0.4976 0.4232 -2.2855
C -0.4351 -0.5992 -2.3003
N -0.9232 -1.1570 -1.1889
C -0.4984 -0.7264 -0.0021
C -1.0987 -1.4472 1.1845
O -2.1820 -2.2553 0.8032
H 1.4432 2.4419 2.4603
H 0.8494 2.7554 0.8812
H 1.6713 1.6769 -0.9946
H 0.8747 0.8370 -3.2082
H -0.8104 -0.9953 -3.2343
H -1.4310 -0.7216 1.9278
H -0.3136 -2.0405 1.6583
H -2.1456 -2.3050 -0.1612

19
NC(=O)c1cccnc1CO conformer 4, 0.085 eV
N -0.5222 -2.3860 0.1101
C 0.6715 -1.7602 -0.0033
O 1.7192 -2.3644 -0.1602
C 0.6749 -0.2580 0.0912
C 1.8476 0.3082 0.5883
C 1.9458 1.6827 0.7045
C 0.8663 2.4535 0.2923
N -0.2528 1.9371 -0.2120
C -0.3557 0.6046 -0.3072
C -1.6550 0.1373 -0.9040
O -2.4914 -0.3419 0.1582
H -0.4990 -3.3893 0.1296
H -1.3572 -1.8934 0.3894
H 2.6584 -0.3499 0.8653
H 2.8367 2.1521 1.0944
H 0.9003 3.5332 0.3594
H -2.1122 0.9964 -1.3895
H -1.4863 -0.6572 -1.6334
H -3.3890 -0.4049 -0.1732